Calculated positions (Å) and forces (eV/Å, ±0.009), a distorted molecule. Atoms in the order of the SMILES, hydrogens last

## CC/C=C/C=C/OC(F)(F)F

Energy above the relaxed shape: 1.72 eV

| atom | x (Å) | y (Å) | z (Å) | Fx (eV/Å) | Fy (eV/Å) | Fz (eV/Å) |
| --- | --- | --- | --- | --- | --- | --- |
| C1 | -2.16 | 1.88 | -2.43 | 3.25 | 6.90 | -2.04 |
| C2 | -1.08 | 2.30 | -1.39 | 3.21 | -1.37 | -7.46 |
| C3 | -0.14 | 1.18 | -1.21 | 0.61 | -2.39 | -0.12 |
| C4 | -0.01 | 0.51 | -0.05 | 0.11 | -0.17 | 2.11 |
| C5 | 0.86 | -0.68 | 0.21 | -0.62 | -0.39 | 0.75 |
| C6 | 0.98 | -1.31 | 1.45 | 1.18 | 1.22 | -7.32 |
| O7 | 1.75 | -2.43 | 1.51 | 0.15 | 0.77 | 0.81 |
| C8 | 1.82 | -2.86 | 2.79 | -0.70 | -2.83 | -2.05 |
| F9 | 0.63 | -3.33 | 3.15 | -1.20 | 0.16 | 0.63 |
| F10 | 2.23 | -2.06 | 3.67 | 0.74 | 2.28 | 1.54 |
| F11 | 2.60 | -3.89 | 2.75 | 1.51 | -1.38 | 0.19 |
| H12 | -2.77 | 2.82 | -2.64 | 0.35 | -1.11 | 0.35 |
| H13 | -1.68 | 1.72 | -3.40 | -0.11 | -0.62 | 0.35 |
| H14 | -2.75 | 1.19 | -2.12 | -3.51 | -4.64 | 1.74 |
| H15 | -1.46 | 2.58 | -0.55 | -2.21 | 2.01 | 5.06 |
| H16 | -0.47 | 3.11 | -1.94 | -1.08 | -0.67 | 1.28 |
| H17 | 0.32 | 0.63 | -2.09 | -0.45 | 1.28 | 0.78 |
| H18 | -0.55 | 0.88 | 0.86 | 0.58 | -0.22 | -1.00 |
| H19 | 1.32 | -1.10 | -0.70 | 0.13 | 0.04 | 0.77 |
| H20 | 0.46 | -1.00 | 2.23 | -1.93 | 1.12 | 3.61 |